**Computed reaction enthalpies from bond strengths (isolated molecules, 298.15 K, bond dissociation enthalpies in kcal/mol, machine-learned potential, ±0.5 kcal/mol)**

CN(C=O)CS(C)(=O)=O + OO → CS(=O)(=O)O + CN(C=O)CO
Broken: S-C in CN(C=O)CS(C)(=O)=O 65.3, O-O in OO 50.1
Formed: S-O in CS(=O)(=O)O 90.4, C-O in CN(C=O)CO 91.4
ΔH = 115.4 - 181.8 = -66.4 kcal/mol